**Computed reaction enthalpies from bond strengths (isolated molecules, 298.15 K, bond dissociation enthalpies in kJ/mol, from a machine-learned potential, ±1.8 kJ/mol)**

C=C[SiH2]CC#CC + hydrogen, [H][H] → C#CC[SiH2]C=C + methane, C; broken C-C in C=C[SiH2]CC#CC 515.9, H-H in hydrogen, [H][H] 435.4; formed C-H in C#CC[SiH2]C=C 550.0, C-H in methane, C 438.0; ΔH 951.3 - 988.0 = -36.7 kJ/mol